## Conformers, calculated (isolated molecules, atoms numbered as in the SMILES, hydrogens last, ±0.4 kJ/mol)

### O=C(O)c1cc(F)c[nH]1

conformer: shape, energy above the lowest (kJ/mol)
1: O1-C2-O3-H10 0°; O1-C2-C4-C5 180°, 0.0
2: O1-C2-O3-H10 0°; O1-C2-C4-C5 1°, 5.6
3: O1-C2-O3-H10 180°; O1-C2-C4-C5 180°, 19.2

### CN[C@H]1[C@H]2C[C@H](B(O)O)[C@H](Cc3ccco3)[C@H]2CCC[C@H]1C

1: C1-N2-C3-C4 122°; C5-C6-B7-O8 -15°; C6-B7-O8-H32 1°; C6-B7-O9-H33 1°; C6-C10-C11-C12 58°, 0.0
2: C1-N2-C3-C4 118°; C5-C6-B7-O8 -61°; C6-B7-O8-H32 177°; C6-B7-O9-H33 10°; C6-C10-C11-C12 -63°, 2.8
3: C1-N2-C3-C4 160°; C5-C6-B7-O8 -18°; C6-B7-O8-H32 -180°; C6-B7-O9-H33 4°; C6-C10-C11-C12 71°, 4.7
4: C1-N2-C3-C4 91°; C5-C6-B7-O8 -12°; C6-B7-O8-H32 0°; C6-B7-O9-H33 -179°; C6-C10-C11-C12 66°, 7.9
5: C1-N2-C3-C4 119°; C5-C6-B7-O8 -90°; C6-B7-O8-H32 179°; C6-B7-O9-H33 -177°; C6-C10-C11-C12 50°, 11.5

### CN[C@H]1[C@H]2C[C@H](B(O)O)[C@H](Cc3ccco3)[C@@H]2CCC[C@H]1C

1: C1-N2-C3-C4 131°; C5-C6-B7-O8 -11°; C6-B7-O8-H32 179°; C6-B7-O9-H33 1°; C6-C10-C11-C12 171°, 0.0
2: C1-N2-C3-C4 130°; C5-C6-B7-O8 -8°; C6-B7-O8-H32 0°; C6-B7-O9-H33 0°; C6-C10-C11-C12 59°, 0.3
3: C1-N2-C3-C4 120°; C5-C6-B7-O8 -18°; C6-B7-O8-H32 -179°; C6-B7-O9-H33 172°; C6-C10-C11-C12 72°, 9.3
4: C1-N2-C3-C4 69°; C5-C6-B7-O8 86°; C6-B7-O8-H32 -177°; C6-B7-O9-H33 177°; C6-C10-C11-C12 49°, 23.0